Bond dissociation enthalpies (computed, isolated molecules, 298.15 K, from a machine-learned potential, ±0.02 eV):

CN(C)c1cc(N)nc(S)c1

bond: radicals formed | bond dissociation enthalpy (eV)
- C-N: [CH3] (methyl radical) + C[N]c1cc(N)nc(S)c1 | 3.262
- S-H: CN(C)c1cc(N)nc([S])c1 + [H] (hydrogen atom) | 3.683
- C-S: CN(C)c1c[c]nc(N)c1 + [SH] (sulfanyl radical) | 3.711
- C-H: [CH2]N(C)c1cc(N)nc(S)c1 + [H] (hydrogen atom) | 3.939
- N-H: CN(C)c1cc([NH])nc(S)c1 + [H] (hydrogen atom) | 4.106
- C-N: C[N]C + Nc1c[c]cc(S)n1 | 4.224
- C-N: CN(C)c1c[c]nc(S)c1 + [NH2] (amino radical) | 4.564
- C-H: CN(C)c1[c]c(N)nc(S)c1 + [H] (hydrogen atom) | 4.902
- C-H: CN(C)c1[c]c(S)nc(N)c1 + [H] (hydrogen atom) | 4.927

CN(C)c1cc(O)cc(-c2ccccc2)n1

- C-N: [CH3] (methyl radical) + C[N]c1cc(O)cc(-c2ccccc2)n1 | 3.234
- C-H: [CH2]N(C)c1cc(O)cc(-c2ccccc2)n1 + [H] (hydrogen atom) | 3.931
- O-H: CN(C)c1cc([O])cc(-c2ccccc2)n1 + [H] (hydrogen atom) | 4.096
- C-N: C[N]C + Oc1c[c]nc(-c2ccccc2)c1 | 4.174
- C-H: CN(C)c1cc(O)cc(-c2[c]cccc2)n1 + [H] (hydrogen atom) | 4.828
- C-H: CN(C)c1cc(O)cc(-c2c[c]ccc2)n1 + [H] (hydrogen atom) | 4.881
- C-H: CN(C)c1[c]c(O)cc(-c2ccccc2)n1 + [H] (hydrogen atom) | 4.887
- C-O: CN(C)c1c[c]cc(-c2ccccc2)n1 + [OH] (hydroxyl radical) | 4.887
- C-H: CN(C)c1cc(O)cc(-c2cc[c]cc2)n1 + [H] (hydrogen atom) | 4.892
- C-H: CN(C)c1cc(O)[c]c(-c2ccccc2)n1 + [H] (hydrogen atom) | 4.931
- C-C: CN(C)c1cc(O)c[c]n1 + [c]1ccccc1 (phenyl radical) | 4.932

CN(C)c1cc(O)cc(C(F)(F)F)n1

- C-N: [CH3] (methyl radical) + C[N]c1cc(O)cc(C(F)(F)F)n1 | 3.337
- C-H: [CH2]N(C)c1cc(O)cc(C(F)(F)F)n1 + [H] (hydrogen atom) | 3.947
- O-H: CN(C)c1cc([O])cc(C(F)(F)F)n1 + [H] (hydrogen atom) | 4.154
- C-N: C[N]C + Oc1c[c]nc(C(F)(F)F)c1 | 4.281
- C-C: CN(C)c1cc(O)c[c]n1 + F[C](F)F | 4.549
- C-H: CN(C)c1[c]c(O)cc(C(F)(F)F)n1 + [H] (hydrogen atom) | 4.901
- C-O: CN(C)c1c[c]cc(C(F)(F)F)n1 + [OH] (hydroxyl radical) | 4.909
- C-H: CN(C)c1cc(O)[c]c(C(F)(F)F)n1 + [H] (hydrogen atom) | 5.044
- C-F: CN(C)c1cc(O)cc([C](F)F)n1 + [F] (fluorine atom) | 5.211

CN(C)c1cc(S)nc(CN)c1

- C-N: [CH3] (methyl radical) + C[N]c1cc(S)nc(CN)c1 | 3.280
- C-N: [CH2]c1cc(N(C)C)cc(S)n1 + [NH2] (amino radical) | 3.285
- C-H: CN(C)c1cc(S)nc([CH]N)c1 + [H] (hydrogen atom) | 3.383
- C-S: CN(C)c1c[c]nc(CN)c1 + [SH] (sulfanyl radical) | 3.695
- S-H: CN(C)c1cc([S])nc(CN)c1 + [H] (hydrogen atom) | 3.734
- C-H: [CH2]N(C)c1cc(S)nc(CN)c1 + [H] (hydrogen atom) | 3.947
- C-C: CN(C)c1c[c]nc(S)c1 + [CH2]N | 4.037
- C-N: C[N]C + NCc1c[c]cc(S)n1 | 4.240
- N-H: CN(C)c1cc(S)nc(C[NH])c1 + [H] (hydrogen atom) | 4.334
- C-H: CN(C)c1[c]c(CN)nc(S)c1 + [H] (hydrogen atom) | 4.877
- C-H: CN(C)c1[c]c(S)nc(CN)c1 + [H] (hydrogen atom) | 4.897